# Reaction thermochemistry, computed (gas phase, 298.15 K, ±0.6 kcal/mol)

| reaction | type | ΔH (kcal/mol) | ΔG (kcal/mol) |
| --- | --- | --- | --- |
| CC1COCC2CCCCC12N(C)C + ClCl → CC1COC(Cl)C2CCCCC12N(C)C + Cl | chlorination of a saturated carbon | -28.3 | -28.0 |
| CC1CSC(C#N)C1 + OO → CC1CC(C#N)S(=O)C1 + O | oxidation of the sulfur atom with hydrogen peroxide | -50.5 | -49.2 |
| CC1CSC(CN)C1 + ClCl → CC1CSC(CN)C1Cl + Cl | chlorination of a saturated carbon | -31.9 | -31.3 |